Bonds broken and formed (computed, gas phase, 298.15 K, bond dissociation enthalpies in kJ/mol, ±2 kJ/mol)

COC1COC(ON=O)C1 + CCl (chloromethane) → C (methane) + COC1(Cl)COC(ON=O)C1
Broken: H-C in COC1COC(ON=O)C1 402, C-Cl in CCl (chloromethane) 350
Formed: H-C in C (methane) 438, C-Cl in COC1(Cl)COC(ON=O)C1 348
ΔH = 752 - 786 = -34 kJ/mol

COC1CCCC1C(C)(C)C + Cl (hydrogen chloride) → CC(C)(C)C1CCCC1Cl + CO (methanol)
Broken: C-O in COC1CCCC1C(C)(C)C 350, Cl-H in Cl (hydrogen chloride) 431
Formed: C-Cl in CC(C)(C)C1CCCC1Cl 346, O-H in CO (methanol) 438
ΔH = 781 - 784 = -3 kJ/mol

CS(=O)c1cncs1 + C (methane) → CS(C)=O (dimethyl sulfoxide) + c1cscn1
Broken: S-C in CS(=O)c1cncs1 285, C-H in C (methane) 438
Formed: S-C in CS(C)=O (dimethyl sulfoxide) 227, C-H in c1cscn1 497
ΔH = 723 - 724 = -1 kJ/mol